## Bonds broken and formed, computed (isolated molecules, 298.15 K, bond dissociation enthalpies in kcal/mol, machine-learned potential, ±0.6 kcal/mol)

Clc1nc2ccc(Cc3ccccc3)cc2[nH]1 + Cl -> ClCc1ccc2nc(Cl)[nH]c2c1 + c1ccccc1
Broken: C-C in Clc1nc2ccc(Cc3ccccc3)cc2[nH]1 90.2, Cl-H in Cl 103.0
Formed: C-Cl in ClCc1ccc2nc(Cl)[nH]c2c1 71.2, C-H in c1ccccc1 112.6
ΔH = 193.2 - 183.8 = 9.4 kcal/mol

Clc1nc2ccccc2[nH]1 + Br -> Brc1nc2ccccc2[nH]1 + Cl
Broken: C-Cl in Clc1nc2ccccc2[nH]1 98.6, Br-H in Br 87.2
Formed: C-Br in Brc1nc2ccccc2[nH]1 83.4, Cl-H in Cl 103.0
ΔH = 185.8 - 186.4 = -0.6 kcal/mol